**Enthalpies of isomers, computed (isolated molecules, 298.15 K, machine-learned potential, ±0.3 kcal/mol)**

C13H18N2O2:

{"isomer": "CC(C)(C)CC(=O)O/N=C/c1ccc(N)cc1", "relative_enthalpy_kcal_per_mol": 0.0}
{"isomer": "CC(C)(C)CC(=O)O/N=C\\c1ccc(N)cc1", "relative_enthalpy_kcal_per_mol": 2.4}

C3H6FNOS:

{"isomer": "NC(=O)[C@H](F)CS", "relative_enthalpy_kcal_per_mol": 0.0}
{"isomer": "NC(=O)CSCF", "relative_enthalpy_kcal_per_mol": 5.1}

C6H7F2NO3:

{"isomer": "O=C(C[C@H]1CO1)O/N=C/C(F)F", "relative_enthalpy_kcal_per_mol": 0.0}
{"isomer": "O=C(C[C@H]1CO1)O/N=C\\C(F)F", "relative_enthalpy_kcal_per_mol": 2.3}

C12H10N4O2:

{"isomer": "O=C(Nc1cccnn1)c1ccccc1/C=N/O", "relative_enthalpy_kcal_per_mol": 0.0}
{"isomer": "O=C(Nc1cccnn1)c1ccccc1/C=N\\O", "relative_enthalpy_kcal_per_mol": 1.2}

C13H25N4O2PS:

{"isomer": "COC[P@](CCS[C@@H]1CCCCO1)CN(C)c1ncn[nH]1", "relative_enthalpy_kcal_per_mol": 0.0}
{"isomer": "COC[P@](CCS[C@H]1CCCCO1)CN(C)c1ncn[nH]1", "relative_enthalpy_kcal_per_mol": 2.8}

C4H9ClN2O:

{"isomer": "CO/C(CN)=N/CCl", "relative_enthalpy_kcal_per_mol": 0.0}
{"isomer": "CO/C(CN)=N\\CCl", "relative_enthalpy_kcal_per_mol": 4.1}

C11H12O:

{"isomer": "C#CC/C=C/CO[C@H](C#C)C=C", "relative_enthalpy_kcal_per_mol": 0.0}
{"isomer": "C#CC/C=C\\CO[C@H](C#C)C=C", "relative_enthalpy_kcal_per_mol": 0.9}

C11H19NO2S:

{"isomer": "CC(=O)S[C@H]1C[C@]2([C@H](C)CN)CCO[C@H]12", "relative_enthalpy_kcal_per_mol": 0.0}
{"isomer": "CC(=O)S[C@H]1C[C@]2([C@@H](C)CN)CCO[C@H]12", "relative_enthalpy_kcal_per_mol": 0.3}
{"isomer": "CC(=O)S[C@H]1C[C@]2([C@H](C)CN)CCO[C@@H]12", "relative_enthalpy_kcal_per_mol": 36.5}